## Conformers (computed, gas phase, atoms numbered as in the SMILES, hydrogens last, from a machine-learned potential, ±0.1 kcal/mol)

### c1cc(CN[C@H]2C[C@H]3CCC[C@H]3C2)c2nccnc2c1

| conformer | shape | energy above the lowest (kcal/mol) |
| --- | --- | --- |
| 1 | C2-C3-C4-N5 110°; C3-C4-N5-C6 180°; C4-N5-C6-C7 71° | 0.00 |
| 2 | C2-C3-C4-N5 -116°; C3-C4-N5-C6 53°; C4-N5-C6-C7 68° | 0.33 |
| 3 | C2-C3-C4-N5 109°; C3-C4-N5-C6 -179°; C4-N5-C6-C7 -180° | 0.36 |
| 4 | C2-C3-C4-N5 79°; C3-C4-N5-C6 65°; C4-N5-C6-C7 74° | 0.51 |
| 5 | C2-C3-C4-N5 -38°; C3-C4-N5-C6 -76°; C4-N5-C6-C7 177° | 1.01 |

### c1cc(CN[C@@H]2CC[C@@H]3CCCC[C@H]32)cnn1

| conformer | shape | energy above the lowest (kcal/mol) |
| --- | --- | --- |
| 1 | C2-C3-C4-N5 -30°; C3-C4-N5-C6 -75°; C4-N5-C6-C7 -64°; C8 on C9 equatorial; C6 on C14 equatorial | 0.00 |
| 2 | C2-C3-C4-N5 140°; C3-C4-N5-C6 -72°; C4-N5-C6-C7 -64°; C8 on C9 equatorial; C6 on C14 equatorial | 0.37 |
| 3 | C2-C3-C4-N5 44°; C3-C4-N5-C6 -176°; C4-N5-C6-C7 -60°; C8 on C9 equatorial; C6 on C14 equatorial | 0.61 |
| 4 | C2-C3-C4-N5 48°; C3-C4-N5-C6 82°; C4-N5-C6-C7 -78°; C8 on C9 equatorial; C6 on C14 equatorial | 0.84 |
| 5 | C2-C3-C4-N5 33°; C3-C4-N5-C6 -179°; C4-N5-C6-C7 -154°; C8 on C9 equatorial; C6 on C14 equatorial | 1.44 |

### c1cc(CN[C@@H]2CC[C@H]3CCCC[C@H]32)cnn1

| conformer | shape | energy above the lowest (kcal/mol) |
| --- | --- | --- |
| 1 | C2-C3-C4-N5 31°; C3-C4-N5-C6 -173°; C4-N5-C6-C7 -164°; C8 on C9 axial; C6 on C14 equatorial | 0.00 |
| 2 | C2-C3-C4-N5 -128°; C3-C4-N5-C6 -178°; C4-N5-C6-C7 -165°; C8 on C9 axial; C6 on C14 equatorial | 0.29 |
| 3 | C2-C3-C4-N5 22°; C3-C4-N5-C6 99°; C4-N5-C6-C7 -67°; C8 on C9 axial; C6 on C14 equatorial | 0.47 |
| 4 | C2-C3-C4-N5 78°; C3-C4-N5-C6 58°; C4-N5-C6-C7 -170°; C8 on C9 axial; C6 on C14 equatorial | 0.63 |
| 5 | C2-C3-C4-N5 37°; C3-C4-N5-C6 -177°; C4-N5-C6-C7 -69°; C8 on C9 axial; C6 on C14 equatorial | 1.10 |

### c1cc(CN[C@@H]2CC[C@@H]3NCCC[C@@H]3C2)nnn1

| conformer | shape | energy above the lowest (kcal/mol) |
| --- | --- | --- |
| 1 | C2-C3-C4-N5 -24°; C3-C4-N5-C6 -79°; C4-N5-C6-C7 -68° | 0.00 |
| 2 | C2-C3-C4-N5 -16°; C3-C4-N5-C6 165°; C4-N5-C6-C7 -178° | 0.39 |
| 3 | C2-C3-C4-N5 26°; C3-C4-N5-C6 96°; C4-N5-C6-C7 67° | 0.95 |
| 4 | C2-C3-C4-N5 -75°; C3-C4-N5-C6 -54°; C4-N5-C6-C7 -65° | 1.61 |
| 5 | C2-C3-C4-N5 138°; C3-C4-N5-C6 -74°; C4-N5-C6-C7 60° | 2.32 |

### c1cc(CN[C@@H]2CC[C@H]3NCCC[C@H]3C2)nnn1

| conformer | shape | energy above the lowest (kcal/mol) |
| --- | --- | --- |
| 1 | C2-C3-C4-N5 -124°; C3-C4-N5-C6 56°; C4-N5-C6-C7 -177° | 0.00 |
| 2 | C2-C3-C4-N5 -29°; C3-C4-N5-C6 170°; C4-N5-C6-C7 -79° | 0.06 |
| 3 | C2-C3-C4-N5 134°; C3-C4-N5-C6 -61°; C4-N5-C6-C7 -78° | 0.18 |
| 4 | C2-C3-C4-N5 35°; C3-C4-N5-C6 -172°; C4-N5-C6-C7 76° | 1.18 |
| 5 | C2-C3-C4-N5 125°; C3-C4-N5-C6 -58°; C4-N5-C6-C7 -62° | 1.43 |

### c1cc(CNC2CCCCCCC2)c2c(n1)CC2

| conformer | shape | energy above the lowest (kcal/mol) |
| --- | --- | --- |
| 1 | C2-C3-C4-N5 42°; C3-C4-N5-C6 70°; C4-N5-C6-C7 75° | 0.00 |
| 2 | C2-C3-C4-N5 119°; C3-C4-N5-C6 -174°; C4-N5-C6-C7 155° | 0.88 |
| 3 | C2-C3-C4-N5 120°; C3-C4-N5-C6 -76°; C4-N5-C6-C7 -145° | 0.89 |
| 4 | C2-C3-C4-N5 58°; C3-C4-N5-C6 62°; C4-N5-C6-C7 78° | 0.93 |
| 5 | C2-C3-C4-N5 -26°; C3-C4-N5-C6 -175°; C4-N5-C6-C7 157° | 0.95 |